**Reaction energies (calculated, gas phase, 298.15 K, ±1.8 to 5 kJ/mol)**

reaction                                                                                                                  type                                                   ΔH (kJ/mol)
CC(C#N)CF + C (methane) ⇌ CC (ethane) + N#CCCF                                                                            exchange of groups with methane                        18
CC(C#N)CF + ClCl (chlorine) ⇌ CC(C#N)C(F)Cl + Cl (hydrogen chloride)                                                      chlorination of a saturated carbon                     -122
COc1nc(C=O)cs1 + C#N (hydrogen cyanide) ⇌ COc1nc(C(O)C#N)cs1                                                              addition of hydrogen cyanide to the carbonyl group     -44
COc1nc(C=O)cs1 + ClCl (chlorine) ⇌ COc1nc(C=O)c(Cl)s1 + Cl (hydrogen chloride)                                            chlorination of the aromatic ring                      -94
CN(C)C=O (N,N-dimethylformamide) + OO (hydrogen peroxide) ⇌ CN(C)C(=O)O + O (water)                                       oxidation of the C(=O)-H group with hydrogen peroxide  -342
CN(C)C=O (N,N-dimethylformamide) + O (water) ⇌ CNC (dimethylamine) + O=CO (formic acid)                                   hydrolysis of the C(=O)-N bond                         40
COC(=O)CCN + ClCl (chlorine) ⇌ COC(=O)CC(N)Cl + Cl (hydrogen chloride)                                                    chlorination of a saturated carbon                     -146
COC(=O)CCN + C (methane) ⇌ CCCN + COC=O (methyl formate)                                                                  exchange of groups with methane                        46
C=CCC(=O)OC[SiH3] + Cl (hydrogen chloride) ⇌ O=C(CCCCl)OC[SiH3]                                                           addition of hydrogen chloride to the C=C bond          -69
C=CCC(=O)OC[SiH3] + [H][H] (hydrogen) ⇌ CCCC(=O)OC[SiH3]                                                                  hydrogenation of the C=C bond                          -131
Nc1ccncc1S + O[N+](=O)[O-] (nitric acid) ⇌ Nc1c(S)cncc1[N+](=O)[O-] + O (water)                                           nitration of the aromatic ring with nitric acid        -126
Nc1ccncc1S + ClCl (chlorine) ⇌ Nc1cc(Cl)ncc1S + Cl (hydrogen chloride)                                                    chlorination of the aromatic ring                      -129
COC1CCCC(C=O)N1 + CO (methanol) ⇌ COC1CCCC(C(O)OC)N1                                                                      addition of methanol to the carbonyl group             -46
COC1CCCC(C=O)N1 + O (water) ⇌ COC1CCCC(C(O)O)N1                                                                           hydration of the carbonyl group                        -37
C#Cc1cnn[nH]1 + O[N+](=O)[O-] (nitric acid) ⇌ C#Cc1[nH]nnc1[N+](=O)[O-] + O (water)                                       nitration of the aromatic ring with nitric acid        -90
C#Cc1cnn[nH]1 + ClCl (chlorine) ⇌ C#Cc1[nH]nnc1Cl + Cl (hydrogen chloride)                                                chlorination of the aromatic ring                      -107
O=C1C(Br)CCC1c1cccs1 + C#N (hydrogen cyanide) ⇌ N#CC1(O)C(Br)CCC1c1cccs1                                                  addition of hydrogen cyanide to the carbonyl group     -52
O=C1C(Br)CCC1c1cccs1 + O (water) ⇌ OC1(O)C(Br)CCC1c1cccs1                                                                 hydration of the carbonyl group                        -33
CNc1cccnc1C(C)c1cnc([Si](C)(C)C)cn1 + ClCl (chlorine) ⇌ CC(c1cnc([Si](C)(C)C)cn1)c1ncccc1NCCl + Cl (hydrogen chloride)    chlorination of a saturated carbon                     -136
CNc1cccnc1C(C)c1cnc([Si](C)(C)C)cn1 + ClCl (chlorine) ⇌ CNc1ccc(Cl)nc1C(C)c1cnc([Si](C)(C)C)cn1 + Cl (hydrogen chloride)  chlorination of the aromatic ring                      -133
CN(C)c1cc(C(F)F)ccn1 + ClCl (chlorine) ⇌ CN(C)c1cc(C(F)(F)Cl)ccn1 + Cl (hydrogen chloride)                                chlorination of a saturated carbon                     -124
CN(C)c1cc(C(F)F)ccn1 + O[N+](=O)[O-] (nitric acid) ⇌ CN(C)c1cc(C(F)F)c([N+](=O)[O-])cn1 + O (water)                       nitration of the aromatic ring with nitric acid        -116
CC(C)CC(O)CC(=O)O + ClCl (chlorine) ⇌ CC(C)CC(O)C(Cl)C(=O)O + Cl (hydrogen chloride)                                      chlorination of a saturated carbon                     -107
CC(C)CC(O)CC(=O)O + CN (methylamine) ⇌ CNC(=O)CC(O)CC(C)C + O (water)                                                     condensation of the acid with methylamine              -34